## Electron affinities of radicals (computed, isolated molecules, 298.15 K, ±2 kJ/mol)

radical	anion	electron affinity (kJ/mol)
[CH2]C(=O)Nc1coc(N(C)C)n1	[CH2-]C(=O)Nc1coc(N(C)C)n1	170
CC(=O)[N]c1coc(N(C)C)n1	CC(=O)[N-]c1coc(N(C)C)n1	233
[NH]C(=O)c1cc(CN)nc(C(=O)O)n1	[NH-]C(=O)c1cc(CN)nc(C(=O)O)n1	368
NCc1cc(C(N)=O)nc(C([O])=O)n1	NCc1cc(C(N)=O)nc(C(=O)[O-])n1	374
O=C1OC(F)C[C]1Cl	O=C1OC(F)C[C-]1Cl	220